Conformers, calculated (gas phase, atoms numbered as in the SMILES, hydrogens last, machine-learned potential, ±0.1 kcal/mol)

O=C1C[C@@H](Br)CN1O:

conformer	shape	energy above the lowest (kcal/mol)
1	C6-N7-O8-H14 151°; hydrogen bond O8-H···O1 2.09 Å	0.00
2	C6-N7-O8-H14 -154°; hydrogen bond O8-H···O1 2.09 Å	0.31

O=C1C[C@@H](Br)CN1S:

conformer	shape	energy above the lowest (kcal/mol)
1	C6-N7-S8-H14 87°	0.00
2	C6-N7-S8-H14 -91°	0.12

O=C1C[C@@H](Br)CN1c1ccccc1:

conformer	shape	energy above the lowest (kcal/mol)
1	C6-N7-C8-C9 12°	0.00
2	C6-N7-C8-C9 167°	0.01

O=C1C[C@@H](C(F)(F)F)CN1:

conformer	shape	energy above the lowest (kcal/mol)
1	C3-C4-C5-F6 -63°	0.00
2	C3-C4-C5-F6 178°	0.57

O=C1C[C@@H](C(F)(F)F)CN1CO:

conformer	shape	energy above the lowest (kcal/mol)
1	C3-C4-C5-F6 177°; C9-N10-C11-O12 80°; N10-C11-O12-H20 73°	0.00
2	C3-C4-C5-F6 -62°; C9-N10-C11-O12 -81°; N10-C11-O12-H20 -73°	0.32
3	C3-C4-C5-F6 -62°; C9-N10-C11-O12 -80°; N10-C11-O12-H20 -75°	0.69
4	C3-C4-C5-F6 57°; C9-N10-C11-O12 88°; N10-C11-O12-H20 71°	1.09

O=C1C[C@@H](C(F)(F)F)CN1F:

conformer	shape	energy above the lowest (kcal/mol)
1	C3-C4-C5-F6 177°	0.00
2	C3-C4-C5-F6 -63°	0.96